Computed electron affinities of radicals (gas phase, 298.15 K, from a machine-learned potential, ±0.5 kcal/mol)

| radical | anion | electron affinity (kcal/mol) |
| --- | --- | --- |
| [CH2]S(=O)CP(C)(C)=O | [CH2-]S(=O)CP(C)(C)=O | 50.9 |
| CS(=O)[CH]P(C)(C)=O | CS(=O)[CH-]P(C)(C)=O | 57.9 |